# Enthalpies of homolysis, calculated (gas phase, 298.15 K, machine-learned potential, ±3 kJ/mol)

## N#CCCC(=O)CC(O)[SiH3]

| bond | radicals formed | enthalpy of homolysis (kJ/mol) |
| --- | --- | --- |
| C-C | [C]#N + [CH2]CC(=O)CC(O)[SiH3] | 504.0 |
| O-H | N#CCCC(=O)CC([O])[SiH3] + hydrogen atom, [H] | 412.4 |
| C-H | N#CC[CH]C(=O)CC(O)[SiH3] + hydrogen atom, [H] | 392.9 |
| C-H | N#C[CH]CC(=O)CC(O)[SiH3] + hydrogen atom, [H] | 391.4 |
| Si-H | N#CCCC(=O)CC(O)[SiH2] + hydrogen atom, [H] | 388.4 |
| C-O | N#CCCC(=O)C[CH][SiH3] + hydroxyl radical, [OH] | 376.9 |
| C-H | N#CCCC(=O)[CH]C(O)[SiH3] + hydrogen atom, [H] | 375.4 |
| C-H | N#CCCC(=O)C[C](O)[SiH3] + hydrogen atom, [H] | 368.6 |
| C-C | [CH2]CC#N + O=[C]CC(O)[SiH3] | 358.3 |
| C-C | N#CCC[C]=O + [CH2]C(O)[SiH3] | 355.2 |
| C-C | [CH2]C#N + [CH2]C(=O)CC(O)[SiH3] | 323.0 |
| C-Si | N#CCCC(=O)C[CH]O + [SiH3] | 320.9 |
| C-C | [CH2]C(=O)CCC#N + O[CH][SiH3] | 320.2 |

## N#Cc1ccc(C(O)CC(=O)CCN)cc1

| bond | radicals formed | enthalpy of homolysis (kJ/mol) |
| --- | --- | --- |
| C-C | [C]#N + NCCC(=O)CC(O)c1cc[c]cc1 | 562.2 |
| C-H | N#Cc1[c]cc(C(O)CC(=O)CCN)cc1 + hydrogen atom, [H] | 478.0 |
| C-H | N#Cc1c[c]c(C(O)CC(=O)CCN)cc1 + hydrogen atom, [H] | 475.7 |
| O-H | N#Cc1ccc(C([O])CC(=O)CCN)cc1 + hydrogen atom, [H] | 459.2 |
| N-H | N#Cc1ccc(C(O)CC(=O)CC[NH])cc1 + hydrogen atom, [H] | 426.4 |
| C-C | N#Cc1cc[c]cc1 + NCCC(=O)C[CH]O | 417.5 |
| C-H | N#Cc1ccc(C(O)[CH]C(=O)CCN)cc1 + hydrogen atom, [H] | 397.1 |
| C-H | N#Cc1ccc(C(O)CC(=O)[CH]CN)cc1 + hydrogen atom, [H] | 390.8 |
| C-H | N#Cc1ccc(C(O)CC(=O)C[CH]N)cc1 + hydrogen atom, [H] | 384.7 |
| C-C | [CH2]C(O)c1ccc(C#N)cc1 + NCC[C]=O | 367.9 |
| C-C | N#Cc1ccc(C(O)C[C]=O)cc1 + [CH2]CN | 365.8 |
| C-N | [CH2]CC(=O)CC(O)c1ccc(C#N)cc1 + amino radical, [NH2] | 363.8 |
| C-O | N#Cc1ccc([CH]CC(=O)CCN)cc1 + hydroxyl radical, [OH] | 355.9 |
| C-H | N#Cc1ccc([C](O)CC(=O)CCN)cc1 + hydrogen atom, [H] | 344.3 |
| C-C | [CH2]C(=O)CC(O)c1ccc(C#N)cc1 + [CH2]N | 326.8 |
| C-C | N#Cc1ccc([CH]O)cc1 + [CH2]C(=O)CCN | 293.8 |

## N#Cc1ccc(CC(=O)CC(O)C2CCC2)cc1

| bond | radicals formed | enthalpy of homolysis (kJ/mol) |
| --- | --- | --- |
| C-C | [C]#N + O=C(Cc1cc[c]cc1)CC(O)C1CCC1 | 558.7 |
| C-H | N#Cc1[c]cc(CC(=O)CC(O)C2CCC2)cc1 + hydrogen atom, [H] | 477.3 |
| C-H | N#Cc1c[c]c(CC(=O)CC(O)C2CCC2)cc1 + hydrogen atom, [H] | 474.2 |
| O-H | N#Cc1ccc(CC(=O)CC([O])C2CCC2)cc1 + hydrogen atom, [H] | 450.1 |
| C-H | N#Cc1ccc(CC(=O)CC(O)C2[CH]CC2)cc1 + hydrogen atom, [H] | 421.3 |
| C-H | N#Cc1ccc(CC(=O)CC(O)C2C[CH]C2)cc1 + hydrogen atom, [H] | 419.2 |
| C-H | N#Cc1ccc(CC(=O)CC(O)[C]2CCC2)cc1 + hydrogen atom, [H] | 418.2 |
| C-C | N#Cc1cc[c]cc1 + [CH2]C(=O)CC(O)C1CCC1 | 406.6 |
| C-O | N#Cc1ccc(CC(=O)C[CH]C2CCC2)cc1 + hydroxyl radical, [OH] | 400.3 |
| C-H | N#Cc1ccc(CC(=O)[CH]C(O)C2CCC2)cc1 + hydrogen atom, [H] | 392.7 |
| C-H | N#Cc1ccc(CC(=O)C[C](O)C2CCC2)cc1 + hydrogen atom, [H] | 388.5 |
| C-C | N#Cc1ccc(CC(=O)C[CH]O)cc1 + [CH]1CCC1 | 370.6 |
| C-C | N#Cc1ccc(C[C]=O)cc1 + [CH2]C(O)C1CCC1 | 366.8 |
| C-H | N#Cc1ccc([CH]C(=O)CC(O)C2CCC2)cc1 + hydrogen atom, [H] | 350.8 |
| C-C | [CH2]C(=O)Cc1ccc(C#N)cc1 + O[CH]C1CCC1 | 346.7 |
| C-C | [CH2]c1ccc(C#N)cc1 + O=[C]CC(O)C1CCC1 | 299.1 |

## NC(=O)C(O)CC(=O)COC(F)(F)F

| bond | radicals formed | enthalpy of homolysis (kJ/mol) |
| --- | --- | --- |
| C-F | NC(=O)C(O)CC(=O)CO[C](F)F + fluorine atom, [F] | 535.9 |
| N-H | [NH]C(=O)C(O)CC(=O)COC(F)(F)F + hydrogen atom, [H] | 486.9 |
| O-H | NC(=O)C([O])CC(=O)COC(F)(F)F + hydrogen atom, [H] | 452.1 |
| C-N | amino radical, [NH2] + O=[C]C(O)CC(=O)COC(F)(F)F | 433.7 |
| C-O | NC(=O)C(O)CC(=O)C[O] + F[C](F)F | 430.4 |
| C-O | NC(=O)[CH]CC(=O)COC(F)(F)F + hydroxyl radical, [OH] | 393.5 |
| C-H | NC(=O)C(O)[CH]C(=O)COC(F)(F)F + hydrogen atom, [H] | 384.6 |
| C-H | NC(=O)C(O)CC(=O)[CH]OC(F)(F)F + hydrogen atom, [H] | 375.9 |
| C-O | [CH2]C(=O)CC(O)C(N)=O + [O]C(F)(F)F | 375.4 |
| C-C | [CH2]C(O)C(N)=O + O=[C]COC(F)(F)F | 374.0 |
| C-C | N[C]=O + O=C(C[CH]O)COC(F)(F)F | 362.1 |
| C-H | NC(=O)[C](O)CC(=O)COC(F)(F)F + hydrogen atom, [H] | 361.3 |
| C-C | NC(=O)C(O)C[C]=O + [CH2]OC(F)(F)F | 348.7 |
| C-C | NC(=O)[CH]O + [CH2]C(=O)COC(F)(F)F | 303.5 |